## Calculated electron affinities of radicals (gas phase, 298.15 K, machine-learned potential, ±0.02 eV)

radical: anion, electron affinity (eV)
[C]#CC=CSCC=C: [C-]#CC=CSCC=C, 3.078
[C]#CCC(C=C)SC=C: [C-]#CCC(C=C)SC=C, 3.127
C=CC(CO)SC=C[O]: C=CC(CO)SC=C[O-], 2.378